**Proton affinity by substituent, calculated (isolated molecules, 298.15 K, machine-learned potential, ±0.6 kcal/mol)**

substituent	molecule	product	proton affinity (kcal/mol)
nitro	COC(=O)COC(=O)c1cccc([N+](=O)[O-])c1	COC(=O)COC(=[OH+])c1cccc([N+](=O)[O-])c1	202.2
formyl	COC(=O)COC(=O)c1cccc(C=O)c1	COC(=O)COC(=[OH+])c1cccc(C=O)c1	205.5
isopropyl	COC(=O)COC(=O)c1cccc(C(C)C)c1	COC(=O)COC(=[OH+])c1cccc(C(C)C)c1	206.3
fluoro	COC(=O)COC(=O)c1cccc(F)c1	COC(=O)COC(=[OH+])c1cccc(F)c1	206.4
bromo	COC(=O)COC(=O)c1cccc(Br)c1	COC(=O)COC(=[OH+])c1cccc(Br)c1	206.6
acetyl	COC(=O)COC(=O)c1cccc(C(C)=O)c1	COC(=O)COC(=[OH+])c1cccc(C(C)=O)c1	207.8
cyclopropyl	COC(=O)COC(=O)c1cccc(C2CC2)c1	COC(=O)COC(=[OH+])c1cccc(C2CC2)c1	211.5
amino	COC(=O)COC(=O)c1cccc(N)c1	COC(=O)COC(=[OH+])c1cccc(N)c1	211.8